**Computed electron affinities of radicals (isolated molecules, 298.15 K, from a machine-learned potential, ±0.02 eV)**

radical: anion, electron affinity (eV)
[CH2]C(=O)OCC(OC)OC: [CH2-]C(=O)OCC(OC)OC, 1.895